Computed conformers (isolated molecules, atoms numbered as in the SMILES, hydrogens last, from a machine-learned potential, ±0.4 kJ/mol)

**C#CC/C=C\[C@@H]1C[C@@H]1OC(C)=O**

conformer: shape | energy above the lowest (kJ/mol)
- 1: C2-C3-C4-C5 122°; C4-C5-C6-C7 170°; C7-C8-O9-C10 -153°; C8-O9-C10-C11 174° | 0.00
- 2: C2-C3-C4-C5 109°; C4-C5-C6-C7 171°; C7-C8-O9-C10 -153°; C8-O9-C10-C11 175° | 0.07
- 3: C2-C3-C4-C5 -138°; C4-C5-C6-C7 165°; C7-C8-O9-C10 -158°; C8-O9-C10-C11 172° | 1.77
- 4: C2-C3-C4-C5 110°; C4-C5-C6-C7 -50°; C7-C8-O9-C10 -155°; C8-O9-C10-C11 179° | 5.60
- 5: C2-C3-C4-C5 -127°; C4-C5-C6-C7 132°; C7-C8-O9-C10 99°; C8-O9-C10-C11 -179° | 7.27

**C#CC/C=C/[C@@H]1C[C@@H]1OC(F)(F)F**

- 1: C2-C3-C4-C5 0°; C4-C5-C6-C7 -144°; C7-C8-O9-C10 -164°; C8-O9-C10-F11 60° | 0.00
- 2: C2-C3-C4-C5 1°; C4-C5-C6-C7 -24°; C7-C8-O9-C10 -165°; C8-O9-C10-F11 178° | 4.42
- 3: C2-C3-C4-C5 1°; C4-C5-C6-C7 -27°; C7-C8-O9-C10 83°; C8-O9-C10-F11 -65° | 5.54
- 4: C2-C3-C4-C5 124°; C4-C5-C6-C7 -22°; C7-C8-O9-C10 -164°; C8-O9-C10-F11 -61° | 6.05
- 5: C2-C3-C4-C5 -124°; C4-C5-C6-C7 -24°; C7-C8-O9-C10 -164°; C8-O9-C10-F11 179° | 6.64

**C#CC/C=C/[C@@H]1C[C@H]1OC(F)(F)F**

- 1: C2-C3-C4-C5 0°; C4-C5-C6-C7 -19°; C7-C8-O9-C10 154°; C8-O9-C10-F11 175° | 0.00
- 2: C2-C3-C4-C5 -124°; C4-C5-C6-C7 -20°; C7-C8-O9-C10 153°; C8-O9-C10-F11 -65° | 1.70
- 3: C2-C3-C4-C5 1°; C4-C5-C6-C7 102°; C7-C8-O9-C10 156°; C8-O9-C10-F11 57° | 2.24
- 4: C2-C3-C4-C5 124°; C4-C5-C6-C7 -18°; C7-C8-O9-C10 154°; C8-O9-C10-F11 56° | 2.33
- 5: C2-C3-C4-C5 122°; C4-C5-C6-C7 101°; C7-C8-O9-C10 153°; C8-O9-C10-F11 175° | 4.17

**C#CC/C=C\[C@@H]1C[C@@H]1OC(F)(F)F**

- 1: C2-C3-C4-C5 126°; C4-C5-C6-C7 -144°; C7-C8-O9-C10 -166°; C8-O9-C10-F11 58° | 0.00
- 2: C2-C3-C4-C5 109°; C4-C5-C6-C7 -53°; C7-C8-O9-C10 -170°; C8-O9-C10-F11 -63° | 3.91
- 3: C2-C3-C4-C5 -119°; C4-C5-C6-C7 -81°; C7-C8-O9-C10 83°; C8-O9-C10-F11 -66° | 4.76

**C#CC/C=C/[C@@H]1C[C@H]1S(C)(=O)=O**

- 1: C2-C3-C4-C5 1°; C4-C5-C6-C7 101°; C7-C8-S9-C10 -79° | 0.00
- 2: C2-C3-C4-C5 0°; C4-C5-C6-C7 94°; C7-C8-S9-C10 148° | 0.38
- 3: C2-C3-C4-C5 125°; C4-C5-C6-C7 97°; C7-C8-S9-C10 149° | 2.40
- 4: C2-C3-C4-C5 1°; C4-C5-C6-C7 29°; C7-C8-S9-C10 148° | 2.85
- 5: C2-C3-C4-C5 121°; C4-C5-C6-C7 44°; C7-C8-S9-C10 147° | 5.54

**C#CC/C=C/[C@@H]1C[C@@H]1[S@@](C)=O**

- 1: C2-C3-C4-C5 120°; C4-C5-C6-C7 -152°; C7-C8-S9-C10 -140° | 0.00
- 2: C2-C3-C4-C5 4°; C4-C5-C6-C7 -148°; C7-C8-S9-C10 -139° | 0.54
- 3: C2-C3-C4-C5 -123°; C4-C5-C6-C7 -150°; C7-C8-S9-C10 -141° | 1.60
- 4: C2-C3-C4-C5 0°; C4-C5-C6-C7 119°; C7-C8-S9-C10 90° | 6.02
- 5: C2-C3-C4-C5 -123°; C4-C5-C6-C7 -147°; C7-C8-S9-C10 90° | 6.85